# Vibrations (computed, isolated molecules, harmonic)

## COc1ccc(/C(CS)=N/O)cc1, C9H11NO2S

Harmonic vibrations (cm^-1): 41, 55, 69, 116, 138, 183, 226, 252, 252, 276, 324, 355, 374, 420, 432, 444, 494, 535, 598, 614, 653, 717, 739, 758, 816, 826, 836, 854, 948, 951, 987, 1015, 1030, 1074, 1094, 1133, 1183, 1200, 1201, 1214, 1274, 1288, 1318, 1338, 1344, 1416, 1448, 1479, 1482, 1507, 1518, 1559, 1619, 1661, 1671, 2712, 3024, 3093, 3097, 3156, 3160, 3191, 3199, 3214, 3223, 3844
Zero-point energy: 117.6 kcal/mol
Entropy at 298.15 K (vibrations below 60 cm^-1 counted as 60): 474.1 J/(mol K)
Rotational constants (GHz): 1.562, 0.332, 0.281

## N#CC(F)(F)c1cccc(Br)c1, C8H4BrF2N

Harmonic vibrations (cm^-1): 8, 82, 120, 164, 191, 200, 261, 305, 350, 392, 445, 453, 482, 578, 608, 649, 680, 704, 773, 806, 909, 933, 1001, 1014, 1043, 1099, 1115, 1162, 1171, 1190, 1285, 1310, 1340, 1456, 1514, 1625, 1646, 2299, 3200, 3214, 3220, 3221
Zero-point energy: 63.2 kcal/mol
Entropy at 298.15 K (vibrations below 60 cm^-1 counted as 60): 432.5 J/(mol K)
Rotational constants (GHz): 1.330, 0.338, 0.306

## CO/C(C)=N\CC(=O)O, C5H9NO3

Harmonic vibrations (cm^-1): 38, 70, 79, 122, 160, 226, 258, 270, 347, 384, 544, 555, 609, 612, 650, 785, 833, 896, 991, 1011, 1064, 1107, 1131, 1179, 1207, 1237, 1252, 1316, 1350, 1421, 1438, 1455, 1480, 1490, 1492, 1514, 1520, 1749, 1848, 3050, 3052, 3058, 3096, 3123, 3132, 3170, 3178, 3582
Zero-point energy: 91.7 kcal/mol
Entropy at 298.15 K (vibrations below 60 cm^-1 counted as 60): 414.6 J/(mol K)
Rotational constants (GHz): 3.945, 0.777, 0.657